Computed geometry (gas phase, Å, at the energy minimum):

52
C19H28N2O2S
C 2.2545 0.6536 -1.8395
N -3.0714 -0.1050 2.4087
H -4.8127 -1.0563 2.9402
C -3.7866 -1.2054 2.6281
H 2.8461 1.2773 1.4250
C 1.9207 -0.4877 0.6047
H -1.3475 -2.6912 -0.8206
C -3.2609 -2.4787 2.4767
C 2.3937 1.3953 -3.1617
H 3.4413 1.4696 -3.4561
H -0.6853 -0.1235 -4.5054
N -1.1936 -1.4606 1.8552
H -1.4310 -3.4983 1.9743
H 2.0012 2.4113 -3.0641
H 2.5790 2.3577 -0.6003
H -3.8467 -3.3657 2.6603
C -0.0845 0.4422 -3.7918
H 0.3576 1.9437 5.1368
C -1.2265 2.0899 4.0090
O -1.8451 -2.5416 -1.6282
H -0.0860 -0.8274 -0.0164
C 3.0304 1.3700 -0.7354
C 0.7817 0.5610 -1.4274
H -1.5057 -2.2715 -3.5899
H 2.6652 -0.3519 -1.9765
C -0.0004 1.0640 0.9042
H 3.9733 0.1164 0.7668
H -0.5122 1.4441 -3.7208
C 3.0061 0.5893 0.5941
H -1.7009 1.1925 4.4152
C -1.4896 2.1908 2.5189
S 1.5612 0.5637 -4.5326
H -0.9627 3.0652 2.1368
H 1.7457 -0.8474 1.6185
H 0.4077 1.5938 -1.4449
H 2.2564 -1.3457 0.0167
C 0.2802 -1.7115 -2.5114
C -1.0336 0.9720 1.7585
H 0.4630 2.0450 0.8340
O 0.1830 2.0467 4.2006
C -1.7998 -0.2707 2.0082
H -1.1118 -0.1673 -2.0370
C -0.0861 -0.2266 -2.4174
H -2.5584 2.3414 2.3718
C -0.9341 -2.5979 -2.7206
H 0.9886 -1.8689 -3.3280
H 4.0590 1.5448 -1.0561
H 0.7872 -2.0438 -1.6005
C -1.9318 -2.5445 2.0909
H -1.6552 2.9610 4.5120
C 0.5972 0.0165 0.0165
H -0.6196 -3.6297 -2.9001
SMILES: OCC/C(=C/[C@@H]1CCC[C@@H]2CSC[C@@H](CCO)[C@H]21)c1ncccn1

52
C19H28N2O2S
H 1.8205 1.1233 3.6548
C -0.7873 -1.3499 -3.6215
H -2.1105 -2.2527 5.1674
H -1.8090 -1.6146 -3.3388
H -0.8712 1.5287 -0.8891
S -0.8340 0.2829 -4.3872
H -1.5415 2.1913 -3.2018
H -2.3514 0.7453 -2.6065
H -0.0693 -2.4255 -1.9640
H 0.3167 -1.6210 0.3379
H 1.5699 3.8912 -2.2084
C -2.0473 -2.0352 4.1092
H 1.7000 1.5777 -1.4097
H -1.1506 1.7429 3.5268
C 0.4777 0.3985 0.9732
C -0.2703 0.3919 2.0903
H 2.6059 0.1442 -0.6030
H -1.2424 -0.6911 -0.9728
C -0.2356 -0.4228 -1.3120
H 2.1713 -2.8031 -1.2123
C 2.1588 -0.8232 -0.3721
O 0.4868 3.7347 -0.5259
H -0.3647 3.4010 -0.2380
N -1.2539 -1.0244 3.7600
C 0.6592 -0.6655 -0.0672
C 2.4321 -1.7861 -1.5213
H 1.1971 1.6668 -3.0881
C 0.8890 1.4616 4.1234
C -2.5914 -2.3949 1.8484
C -2.7559 -2.7699 3.1733
H 0.0448 2.4500 2.4432
H -0.4633 -2.0460 -4.3954
N -1.8012 -1.3890 1.4757
C 1.6142 -1.4262 -2.7560
H 1.0726 1.2957 0.8151
H 3.4982 -1.7907 -1.7526
C -0.3834 1.0535 -1.7504
H 1.0671 2.4562 4.5340
C 0.1301 -1.4389 -2.4064
H 2.6542 -1.1743 0.5358
C 0.6762 3.3603 -1.8868
C -0.1882 1.5672 3.0421
C 0.8796 1.8630 -2.0617
H -3.1137 -2.9116 1.0529
C -1.1505 -0.7390 2.4524
H -0.0472 -0.0592 4.8623
H -0.1557 3.7226 -2.4981
H -3.4032 -3.5839 3.4595
C -1.3838 1.1548 -2.9051
O 0.5408 0.6291 5.2073
H 1.8045 -2.1481 -3.5540
H 1.9090 -0.4475 -3.1384
SMILES: OCC/C(=C/[C@@H]1CCC[C@@H]2CSC[C@H](CCO)[C@@H]21)c1ncccn1

32
C12H15NO4
H -1.3674 -2.7257 1.5715
C 0.9456 2.6316 0.3252
H 3.8176 0.9103 -0.4113
H -1.5632 1.9846 2.3650
C -1.3190 -0.5715 1.5339
H -1.5347 1.3175 -1.2543
H -2.6211 -2.9592 -2.6625
H -1.2079 -0.4829 2.6075
C 2.7400 1.0489 -0.3050
C -1.3981 -1.8314 0.9649
H 1.5517 -1.8385 0.3517
C 2.2308 -0.1089 0.5149
C -1.5964 -0.8257 -1.2188
O 1.9223 -1.1703 -0.2416
H 0.8147 1.6634 2.0779
N 0.2795 2.2404 1.4469
C -1.3678 0.5818 0.7461
H 2.3049 1.0009 -1.3012
O 2.1148 -0.1086 1.7169
O -1.5791 -3.2387 -0.8892
H 2.8289 2.4025 1.3729
C 2.4423 2.3958 0.3551
H -0.8462 -2.9490 -2.8091
C -1.1465 1.9403 1.3603
C -1.5112 0.4350 -0.6292
C -1.5296 -1.9626 -0.4194
H 2.9171 3.1898 -0.2154
O 0.3869 3.0800 -0.6625
H -1.7043 -0.9018 -2.2895
C -1.6944 -3.3987 -2.2904
H -1.7037 -4.4684 -2.4694
H -1.6066 2.7190 0.7582
SMILES: COc1ccc(CNC(=O)CCC(=O)O)cc1

17
C6H7FN2O
N -0.2381 -0.1078 2.9849
H -1.5822 -1.1433 1.8015
H 1.2371 1.0227 3.9056
H -0.3073 -0.5567 -3.8059
H 2.2746 1.7468 1.7508
H -0.1620 0.9898 -1.8083
F -2.1034 -0.2636 -2.9570
H -0.8810 -1.8341 -2.7019
C -0.8156 -0.7594 -2.8637
C -0.7152 -0.4971 1.8196
H 0.9754 -0.3640 -1.7712
O -0.6670 -0.5503 -0.5218
C -0.1170 -0.0873 0.6123
C 1.4108 1.0968 1.7668
N 0.9330 0.7033 0.5724
C 0.8390 0.6986 2.9553
C -0.0810 -0.0945 -1.7393
SMILES: FCCOc1cnccn1

34
C10H15N5O4
H 4.5761 -0.5221 -3.0866
H -3.5266 2.8099 1.0295
C 4.1339 -0.4258 0.2377
N -1.9434 -1.3923 1.0116
H -1.5745 -1.1706 1.9281
H -1.5862 -2.3092 0.7678
H -1.7365 1.1821 1.4299
N 0.0323 -0.4001 0.1356
N 2.7595 -0.5587 -2.1041
H -1.3858 1.6825 -0.2363
H -4.0040 0.4204 0.7141
N 2.8181 -0.4687 0.2804
C -1.9292 0.9660 0.3784
C -3.2243 -0.6734 -1.4380
O -5.2594 2.4635 0.2332
H -5.5170 2.8050 -0.6256
C -3.4094 1.0644 0.0556
C 4.0712 -0.3746 2.5832
H 5.9328 -0.3958 -0.9708
C 2.1914 -0.5297 -0.9052
H -3.4112 -0.9524 -2.4687
O -3.6207 0.6543 -1.2841
H 3.4046 0.4831 2.6172
H 4.8055 -0.3259 3.3789
C -1.4152 -0.4382 0.0557
H 0.2689 -0.7236 -1.9044
C 4.8552 -0.4357 -0.9659
N -3.8306 2.4377 0.1368
O -1.8349 -0.8291 -1.2345
C 4.1042 -0.5054 -2.1135
H -3.7690 -1.3168 -0.7415
C 0.7107 -0.5657 -0.9245
O 4.8339 -0.3713 1.3725
H 3.4796 -1.2834 2.6577
SMILES: COc1ccnc(/C=N/[C@@]2(N)C[C@@H](NO)OCO2)n1